## Calculated electron affinities of radicals (isolated molecules, 298.15 K, machine-learned potential, ±2 kJ/mol)

{"radical": "CC(C)N1CCC([NH])C1", "anion": "CC(C)N1CCC([NH-])C1", "electron_affinity_kj_per_mol": 86.4}
{"radical": "CC(C)N1CCC([S])C1", "anion": "CC(C)N1CCC([S-])C1", "electron_affinity_kj_per_mol": 210.8}